Computed molecules in contact (gas phase, best geometry found, against the relaxed molecules far apart, ±0.4 kJ/mol)

pair                       energy gained on contact (kJ/mol)  closest contact
CCC(=S)OC with CO          24                                 H···H 2.31 Å
[C-]#[N+]CC(=O)O with CNC  30                                 O···H 2.68 Å
Fc1cnco1 with Fc1ccccc1    15                                 H···F 2.32 Å
N[C@@H]1C=COC1 with O      31                                 N···H 1.95 Å